# Geometry and vibrations, calculated (isolated molecules, Å, at the energy minimum)

## NCSSCCCl, C3H8ClNS2

15
NCSSCCCl
N 0.09 1.65 2.51
C 0.46 1.77 1.14
S 1.48 0.40 0.43
S 0.24 -1.19 0.69
C -0.78 -1.15 -0.81
C 0.02 -1.52 -2.03
Cl -1.02 -1.47 -3.49
H -0.49 0.83 2.65
H 0.90 1.54 3.10
H 1.09 2.65 0.99
H -0.43 1.87 0.52
H -1.58 -1.87 -0.63
H -1.23 -0.16 -0.92
H 0.41 -2.53 -1.95
H 0.83 -0.82 -2.19

Frequencies (harmonic, cm-1): 40, 67, 94, 115, 168, 229, 248, 331, 360, 399, 523, 638, 719, 760, 772, 846, 868, 984, 1073, 1134, 1142, 1147, 1232, 1299, 1304, 1328, 1389, 1467, 1474, 1496, 1673, 3063, 3065, 3100, 3122, 3128, 3168, 3503, 3592
Zero-point energy: 305.4 kJ/mol
Entropy at 298.15 K (vibrations below 60 cm^-1 counted as 60): 413.0 J/(mol K)
Rotational constants (GHz): 3.201, 0.574, 0.558

## C[C@@H]1CNCO[C@@H]1CC[C@H]1CCOC[C@@H](C(N)=O)C1, C14H26N2O3

45
C[C@@H]1CNCO[C@@H]1CC[C@H]1CCOC[C@@H](C(N)=O)C1
C 3.38 -1.83 2.02
C 3.43 -1.83 0.50
C 4.85 -1.60 -0.02
N 5.32 -0.22 0.18
C 4.36 0.71 -0.35
O 3.05 0.55 0.17
C 2.53 -0.75 -0.12
C 1.09 -0.78 0.33
C 0.21 0.19 -0.45
C -1.28 0.10 -0.13
C -1.53 0.34 1.36
C -2.99 0.50 1.77
O -3.52 1.72 1.27
C -4.27 1.61 0.09
C -3.55 0.82 -1.03
C -4.20 1.24 -2.35
N -5.45 0.73 -2.55
O -3.68 2.00 -3.13
C -2.05 1.06 -1.04
H 2.40 -2.13 2.39
H 3.59 -0.83 2.42
H 4.11 -2.52 2.43
H 3.08 -2.80 0.13
H 4.89 -1.80 -1.09
H 5.56 -2.28 0.47
H 5.46 -0.04 1.16
H 4.66 1.72 -0.10
H 4.33 0.58 -1.43
H 2.56 -0.88 -1.22
H 1.07 -0.55 1.40
H 0.72 -1.80 0.22
H 0.35 0.01 -1.52
H 0.56 1.21 -0.26
H -1.61 -0.92 -0.37
H -1.01 1.25 1.67
H -1.11 -0.49 1.94
H -3.60 -0.35 1.43
H -3.06 0.55 2.85
H -5.24 1.16 0.29
H -4.43 2.63 -0.25
H -3.74 -0.25 -0.89
H -5.91 0.95 -3.41
H -5.81 -0.00 -1.97
H -1.83 2.09 -0.77
H -1.69 0.92 -2.07

Frequencies (harmonic, cm-1): 19, 25, 34, 50, 89, 94, 126, 148, 158, 164, 180, 192, 203, 226, 240, 262, 290, 310, 345, 351, 372, 401, 411, 420, 470, 503, 537, 557, 565, 577, 614, 636, 706, 736, 765, 791, 809, 836, 845, 871, 890, 915, 933, 949, 952, 964, 985, 1003, 1038, 1043, 1046, 1054, 1071, 1086, 1092, 1096, 1115, 1136, 1139, 1153, 1159, 1180, 1190, 1201, 1217, 1233, 1256, 1268, 1275, 1288, 1309, 1310, 1321, 1323, 1337, 1342, 1355, 1359, 1362, 1376, 1383, 1387, 1396, 1400, 1408, 1416, 1418, 1421, 1427, 1431, 1475, 1479, 1488, 1489, 1500, 1502, 1505, 1505, 1508, 1513, 1518, 1628, 1770, 2937, 2970, 2986, 3001, 3004, 3016, 3019, 3019, 3021, 3022, 3033, 3038, 3049, 3067, 3074, 3081, 3088, 3090, 3093, 3096, 3110, 3120, 3134, 3529, 3605, 3746
Zero-point energy: 1059.7 kJ/mol
Entropy at 298.15 K (vibrations below 60 cm^-1 counted as 60): 597.2 J/(mol K)
Rotational constants (GHz): 0.823, 0.132, 0.123